**Computed effects of one substituent (isolated molecules, 298.15 K, from a machine-learned potential, ±0.5 kcal/mol)**

**Bond dissociation enthalpy**

substituent: molecule, product, bond dissociation enthalpy (kcal/mol)
methoxy: COc1nccc(S)n1, COc1nc[c]c(S)n1 + [H], 116.3
isopropyl: CC(C)c1nccc(S)n1, CC(C)c1nc[c]c(S)n1 + [H], 114.9
bromo: Sc1ccnc(Br)n1, Sc1[c]cnc(Br)n1 + [H], 115.6
acetyl: CC(=O)c1nccc(S)n1, CC(=O)c1nc[c]c(S)n1 + [H], 114.9
carboxy: O=C(O)c1nccc(S)n1, O=C(O)c1nc[c]c(S)n1 + [H], 115.5
fluoro: Fc1nccc(S)n1, Fc1nc[c]c(S)n1 + [H], 116.5
hydroxy: Oc1nccc(S)n1, Oc1nc[c]c(S)n1 + [H], 116.5
acetamido: CC(=O)Nc1nccc(S)n1, CC(=O)Nc1nc[c]c(S)n1 + [H], 116.4

ethyl: CCC(N)C(=O)OC[N+](=O)[O-], CC[CH]C(=O)OC[N+](=O)[O-] + [NH2], 80.2
formyl: NC(C=O)C(=O)OC[N+](=O)[O-], [NH2] + O=C[CH]C(=O)OC[N+](=O)[O-], 78.4
methoxy: COC(N)C(=O)OC[N+](=O)[O-], CO[CH]C(=O)OC[N+](=O)[O-] + [NH2], 78.6
carbamoyl: NC(=O)C(N)C(=O)OC[N+](=O)[O-], NC(=O)[CH]C(=O)OC[N+](=O)[O-] + [NH2], 80.2
amino: NC(N)C(=O)OC[N+](=O)[O-], [NH2] + N[CH]C(=O)OC[N+](=O)[O-], 68.3
acetoxy: CC(=O)OC(N)C(=O)OC[N+](=O)[O-], CC(=O)O[CH]C(=O)OC[N+](=O)[O-] + [NH2], 82.9
bromo: NC(Br)C(=O)OC[N+](=O)[O-], [NH2] + O=C([CH]Br)OC[N+](=O)[O-], 84.6
acetyl: CC(=O)C(N)C(=O)OC[N+](=O)[O-], CC(=O)[CH]C(=O)OC[N+](=O)[O-] + [NH2], 79.3

**Deprotonation enthalpy**

substituent: molecule, product, deprotonation enthalpy (kcal/mol)
formyl: O=CCOC(=O)CCl, O=C[CH-]OC(=O)CCl, 346.4
cyano: N#CCOC(=O)CCl, N#C[CH-]OC(=O)CCl, 356.1
acetyl: CC(=O)COC(=O)CCl, CC(=O)[CH-]OC(=O)CCl, 352.6
methoxycarbonyl: COC(=O)COC(=O)CCl, COC(=O)[CH-]OC(=O)CCl, 361.5
carboxy: O=C(O)COC(=O)CCl, O=C(O)[CH-]OC(=O)CCl, 358.8
methylsulfonyl: CS(=O)(=O)COC(=O)CCl, CS(=O)(=O)[CH-]OC(=O)CCl, 354.8
nitro: O=C(CCl)OC[N+](=O)[O-], O=C(CCl)O[CH-][N+](=O)[O-], 343.5
carbamoyl: NC(=O)COC(=O)CCl, NC(=O)[CH-]OC(=O)CCl, 361.6